**Enthalpies of isomers of C7H10N2O, calculated (isolated molecules, 298.15 K, ±0.2 kcal/mol)**

isomer: ΔH relative to the lowest isomer listed (kcal/mol)
C#CC[C@H]1NC(=O)[C@@H]1CN: 0.0
C#CC[C@H]1NC(=O)[C@H]1CN: 1.3